# Electron affinities of radicals (calculated, gas phase, 298.15 K, ±0.6 kcal/mol)

radical	anion	electron affinity (kcal/mol)
[CH2]C(=O)c1c[nH]c2cc(C(=O)OC)ccc12	[CH2-]C(=O)c1c[nH]c2cc(C(=O)OC)ccc12	47.2
[CH2]S(=O)(=O)c1ccnc(S)c1	[CH2-]S(=O)(=O)c1ccnc(S)c1	64.1
CS(=O)(=O)c1ccnc([S])c1	CS(=O)(=O)c1ccnc([S-])c1	72.2
COC(=O)c1ccc2c(c1)[N]C=C2C(C)=O	COC(=O)c1ccc2c(C(C)=O)c[n-]c2c1	78.1